Reaction thermochemistry (calculated, gas phase, 298.15 K, machine-learned potential, ±0.7 kcal/mol):

| reaction | type | ΔH (kcal/mol) |
| --- | --- | --- |
| FC(F)(F)C1OC1S + methane, C = CC1OC1S + fluoroform, FC(F)F | exchange of groups with methane | 4.0 |
| FC(F)(F)C1OC1S + chlorine, ClCl = FC(F)(F)C1(Cl)OC1S + hydrogen chloride, Cl | chlorination of a saturated carbon | -27.0 |
| Fc1cc(F)on1 + nitric acid, O[N+](=O)[O-] = O=[N+]([O-])c1c(F)noc1F + water, O | nitration of the aromatic ring with nitric acid | -16.6 |
| Fc1cc(F)on1 + chlorine, ClCl = Fc1noc(F)c1Cl + hydrogen chloride, Cl | chlorination of the aromatic ring | -20.9 |
| O=C1OC(CO)CC1Cl + chlorine, ClCl = O=C1OC(C(O)Cl)CC1Cl + hydrogen chloride, Cl | chlorination of a saturated carbon | -31.6 |
| O=C1OC(CO)CC1Cl = C=C1CC(Cl)C(=O)O1 + water, O | loss of water | 9.1 |
| C=Cc1cccc(C(=O)OCC)c1 + hydrogen chloride, Cl = CCOC(=O)c1cccc(CCCl)c1 | addition of hydrogen chloride to the C=C bond | -12.9 |
| C=Cc1cccc(C(=O)OCC)c1 + chlorine, ClCl = C=Cc1ccc(Cl)c(C(=O)OCC)c1 + hydrogen chloride, Cl | chlorination of the aromatic ring | -24.2 |
| O=C(Cc1ccco1)c1ccc(C(F)(F)F)cc1 + methylamine, CN = CN=C(Cc1ccco1)c1ccc(C(F)(F)F)cc1 + water, O | imine formation with methylamine | -1.8 |
| O=C(Cc1ccco1)c1ccc(C(F)(F)F)cc1 + chlorine, ClCl = O=C(Cc1cc(Cl)co1)c1ccc(C(F)(F)F)cc1 + hydrogen chloride, Cl | chlorination of the aromatic ring | -25.8 |
| CC(=O)Nc1cccc(C=O)c1[N+](=O)[O-] + methylamine, CN = CN=Cc1cccc(NC(C)=O)c1[N+](=O)[O-] + water, O | imine formation with methylamine | -6.7 |
| CC(=O)Nc1cccc(C=O)c1[N+](=O)[O-] + 3 hydrogen, [H][H] = CC(=O)Nc1cccc(C=O)c1N + 2 water, O | reduction of the nitro group with hydrogen | -119.9 |